**Electron affinities of radicals, calculated (isolated molecules, 298.15 K, ±2 kJ/mol)**

radical	anion	electron affinity (kJ/mol)
[O]C(=O)Cc1nnno1	O=C([O-])Cc1nnno1	413
O=C(O)[CH]c1nnno1	O=C(O)[CH-]c1nnno1	343